**Calculated deprotonation enthalpies (gas phase, 298.15 K, ±0.6 kcal/mol)**

C=CCNC(=O)C(O)C[N+](=O)[O-]

| ion formed | atom | deprotonation enthalpy (kcal/mol) |
| --- | --- | --- |
| C=CCNC(=O)C(O)[CH-][N+](=O)[O-] | C | 336.6 |
| C=CC[N-]C(=O)C(O)C[N+](=O)[O-] | N | 338.4 |
| C=CCNC(=O)C([O-])C[N+](=O)[O-] | O | 345.7 |
| C=CCNC(=O)[C-](O)C[N+](=O)[O-] | C | 358.2 |

CC(=O)NCC(=O)Nc1cccc(OC(C)=O)c1

| ion formed | atom | deprotonation enthalpy (kcal/mol) |
| --- | --- | --- |
| CC(=O)NCC(=O)[N-]c1cccc(OC(C)=O)c1 | N | 336.6 |
| CC(=O)[N-]CC(=O)Nc1cccc(OC(C)=O)c1 | N | 340.4 |
| CC(=O)N[CH-]C(=O)Nc1cccc(OC(C)=O)c1 | C | 355.1 |
| [CH2-]C(=O)NCC(=O)Nc1cccc(OC(C)=O)c1 | C | 358.1 |
| [CH2-]C(=O)Oc1cccc(NC(=O)CNC(C)=O)c1 | C | 360.5 |